# Tautomeric equilibria (calculated, isolated molecules, 298.15 K, ±1.5 kJ/mol)

| tautomer A | tautomer B | ΔH (A to B) (kJ/mol) | ΔG (A to B) (kJ/mol) |
| --- | --- | --- | --- |
| CSC(=O)C(O)=CF | CSC(=O)C(=O)CF | -15 | -17 |